Calculated tautomers (gas phase, 298.15 K, ±1.5 kJ/mol)

{"tautomer_a": "CC=C(O)CB(O)O", "tautomer_b": "CCC(=O)CB(O)O", "delta_h_a_to_b_kj_per_mol": -56, "delta_g_a_to_b_kj_per_mol": -54}
{"tautomer_a": "CCC(O)=CB(O)O", "tautomer_b": "CCC(=O)CB(O)O", "delta_h_a_to_b_kj_per_mol": -31, "delta_g_a_to_b_kj_per_mol": -32}
{"tautomer_a": "CCC(O)=CC#N", "tautomer_b": "CCC(=O)CC#N", "delta_h_a_to_b_kj_per_mol": -14, "delta_g_a_to_b_kj_per_mol": -18}
{"tautomer_a": "CC=C(O)CC#N", "tautomer_b": "CCC(=O)CC#N", "delta_h_a_to_b_kj_per_mol": -39, "delta_g_a_to_b_kj_per_mol": -39}
{"tautomer_a": "CCC(=O)C=C(O)OC", "tautomer_b": "CCC(=O)CC(=O)OC", "delta_h_a_to_b_kj_per_mol": -24, "delta_g_a_to_b_kj_per_mol": -29}
{"tautomer_a": "CCC(O)=CC(=O)OC", "tautomer_b": "CCC(=O)CC(=O)OC", "delta_h_a_to_b_kj_per_mol": 10, "delta_g_a_to_b_kj_per_mol": 4}
{"tautomer_a": "CC=C(O)CC(=O)OC", "tautomer_b": "CCC(=O)CC(=O)OC", "delta_h_a_to_b_kj_per_mol": -32, "delta_g_a_to_b_kj_per_mol": -35}
{"tautomer_a": "CCC(O)=CC(C)C", "tautomer_b": "CCC(=O)CC(C)C", "delta_h_a_to_b_kj_per_mol": -49, "delta_g_a_to_b_kj_per_mol": -49}
{"tautomer_a": "CC=C(O)CC(C)C", "tautomer_b": "CCC(=O)CC(C)C", "delta_h_a_to_b_kj_per_mol": -49, "delta_g_a_to_b_kj_per_mol": -48}